A distorted molecule: calculated positions (pm) and forces (nN, ±0.014); atoms in the order of the SMILES, hydrogens last

## O=[N+]([O-])c1ccc(-c2ccc(C3CC3)s2)cc1

Energy above the relaxed shape: 65 zJ

Positions:
O1 309.7 366.6 377.2
N2 331.3 364.6 252.9
O3 409.6 440.7 194.8
C4 239.6 277.7 175.5
C5 258.2 277.0 43.3
C6 177.2 192.1 -36.1
C7 80.3 108.4 21.2
C8 -5.9 22.4 -55.0
C9 -38.8 35.6 -188.4
C10 -123.7 -68.9 -234.3
C11 -160.6 -155.7 -135.4
C12 -242.1 -278.5 -146.4
C13 -318.7 -331.1 -29.8
C14 -200.4 -412.0 -82.7
S15 -82.1 -115.3 15.6
C16 67.4 116.3 161.8
C17 147.5 199.7 240.7
H18 331.3 333.4 -8.1
H19 188.8 183.5 -143.4
H20 -0.6 112.7 -252.7
H21 -162.4 -77.2 -335.8
H22 -291.8 -285.5 -245.8
H23 -305.6 -281.6 64.6
H24 -418.2 -374.0 -45.2
H25 -107.1 -409.0 -28.9
H26 -220.2 -501.0 -140.5
H27 -9.6 54.7 213.1
H28 136.7 205.6 345.5

Forces:
O1 1.267 -0.206 -3.012
N2 -1.536 1.898 2.984
O3 -0.975 -1.849 0.704
C4 2.361 1.406 2.626
C5 -1.907 -2.425 -5.175
C6 -0.055 -0.291 0.339
C7 0.965 1.687 2.389
C8 -0.317 -0.057 -1.554
C9 0.082 -1.110 0.510
C10 -0.627 0.340 -0.146
C11 0.764 -0.908 0.870
C12 -0.783 -0.155 -1.850
C13 -0.102 -1.652 -0.120
C14 -0.705 1.799 -0.308
S15 -0.506 0.072 -0.937
C16 -0.659 -0.568 1.293
C17 -1.411 -1.347 -1.798
H18 1.059 1.022 0.012
H19 0.499 0.538 0.108
H20 0.044 0.385 -0.017
H21 0.288 0.052 0.433
H22 0.666 -0.007 1.407
H23 0.055 0.215 0.288
H24 0.721 0.514 -0.036
H25 -0.028 -0.155 0.246
H26 -0.029 0.020 0.111
H27 0.997 0.807 -0.710
H28 -0.131 -0.023 1.342